## Enthalpies of isomers (computed, isolated molecules, 298.15 K)

### C7H12F2O (±0.8 kJ/mol)

isomer: relative enthalpy (kJ/mol)
CC(C)(C)[C@@H]1O[C@@H]1C(F)F: 12.3
CC(C)(C)[C@@H]1O[C@H]1C(F)F: 0.0

### C4H8N2O4 (±1.9 kJ/mol)

CC[C@@H](N[N+](=O)[O-])C(=O)O: 336.9
NC(=O)[C@@H](NCO)C(=O)O: 0.0

### C10H18N2O (±1 kJ/mol)

CC(=O)N[C@@]12CCC[C@H]1CCNC2: 4.7
CC(=O)N[C@@]12CCC[C@@H]1CCNC2: 0.0

### C9H9NO4 (±1 kJ/mol)

C=C[C@@H](O/C=C\c1ccco1)[N+](=O)[O-]: 0.5
C=C[C@@H](O/C=C/c1ccco1)[N+](=O)[O-]: 0.0